Computed electron affinities of radicals (isolated molecules, 298.15 K, from a machine-learned potential, ±0.6 kcal/mol)

{"radical": "[CH2]C(=O)NN1CCC([N+](=O)[O-])CC1=O", "anion": "[CH2-]C(=O)NN1CCC([N+](=O)[O-])CC1=O", "electron_affinity_kcal_per_mol": 50.7}
{"radical": "CC(=O)[N]N1CCC([N+](=O)[O-])CC1=O", "anion": "CC(=O)[N-]N1CCC([N+](=O)[O-])CC1=O", "electron_affinity_kcal_per_mol": 68.8}
{"radical": "CC(=O)NN1CCC([N+](=O)[O-])[CH]C1=O", "anion": "CC(=O)NN1CCC([N+](=O)[O-])[CH-]C1=O", "electron_affinity_kcal_per_mol": 63.4}
{"radical": "[CH2]C(=O)NN1CCCCC1=O", "anion": "[CH2-]C(=O)NN1CCCCC1=O", "electron_affinity_kcal_per_mol": 43.7}
{"radical": "CC(=O)[N]N1CCCCC1=O", "anion": "CC(=O)[N-]N1CCCCC1=O", "electron_affinity_kcal_per_mol": 58.1}
{"radical": "CC(=O)NN1CCC[CH]C1=O", "anion": "CC(=O)NN1CCC[CH-]C1=O", "electron_affinity_kcal_per_mol": 43.6}
{"radical": "[CH2]C(=O)OC1CCN(C(C)(C)C)C(=O)C1", "anion": "[CH2-]C(=O)OC1CCN(C(C)(C)C)C(=O)C1", "electron_affinity_kcal_per_mol": 48.2}
{"radical": "[CH2]C(=O)OC1CCN(C(C)=O)C(=O)C1", "anion": "[CH2-]C(=O)OC1CCN(C(C)=O)C(=O)C1", "electron_affinity_kcal_per_mol": 50.8}
{"radical": "[CH2]C(=O)N1CCC(OC(C)=O)CC1=O", "anion": "[CH2-]C(=O)N1CCC(OC(C)=O)CC1=O", "electron_affinity_kcal_per_mol": 46.8}
{"radical": "CC(=O)OC1[CH]C(=O)N(C(C)=O)CC1", "anion": "CC(=O)OC1[CH-]C(=O)N(C(C)=O)CC1", "electron_affinity_kcal_per_mol": 59.1}
{"radical": "[CH2]C(=O)OC1CCN(C(N)=O)C(=O)C1", "anion": "[CH2-]C(=O)OC1CCN(C(N)=O)C(=O)C1", "electron_affinity_kcal_per_mol": 49.8}
{"radical": "CC(=O)OC1CCN(C([NH])=O)C(=O)C1", "anion": "CC(=O)OC1CCN(C([NH-])=O)C(=O)C1", "electron_affinity_kcal_per_mol": 69.4}
{"radical": "CC(=O)OC1[CH]C(=O)N(C(N)=O)CC1", "anion": "CC(=O)OC1[CH-]C(=O)N(C(N)=O)CC1", "electron_affinity_kcal_per_mol": 60.4}
{"radical": "[CH2]C(=O)OC1CCN(C=O)C(=O)C1", "anion": "[CH2-]C(=O)OC1CCN(C=O)C(=O)C1", "electron_affinity_kcal_per_mol": 52.6}
{"radical": "CC(=O)OC1[CH]C(=O)N(C=O)CC1", "anion": "CC(=O)OC1[CH-]C(=O)N(C=O)CC1", "electron_affinity_kcal_per_mol": 61.7}
{"radical": "[CH2]C(=O)OC1CCN(CN)C(=O)C1", "anion": "[CH2-]C(=O)OC1CCN(CN)C(=O)C1", "electron_affinity_kcal_per_mol": 48.7}
{"radical": "CC(=O)OC1[CH]C(=O)N(CN)CC1", "anion": "CC(=O)OC1[CH-]C(=O)N(CN)CC1", "electron_affinity_kcal_per_mol": 47.7}
{"radical": "[CH2]C(=O)OC1CCN(Cl)C(=O)C1", "anion": "[CH2-]C(=O)OC1CCN(Cl)C(=O)C1", "electron_affinity_kcal_per_mol": 51.8}
{"radical": "CC(=O)OC1[CH]C(=O)N(Cl)CC1", "anion": "CC(=O)OC1[CH-]C(=O)N(Cl)CC1", "electron_affinity_kcal_per_mol": 55.9}